Calculated conformers (gas phase, atoms numbered as in the SMILES, hydrogens last, ±0.1 kcal/mol):

**C=C[C@@H](N/C=C/CCO)B(O)O**

conformer	shape	relative energy (kcal/mol)
1	C1-C2-C3-N4 136°; C2-C3-N4-C5 -73°; C3-N4-C5-C6 -150°; C5-C6-C7-C8 104°; C6-C7-C8-O9 -61°	0.00
2	C1-C2-C3-N4 137°; C2-C3-N4-C5 -73°; C3-N4-C5-C6 -149°; C5-C6-C7-C8 110°; C6-C7-C8-O9 178°	1.96
3	C1-C2-C3-N4 120°; C2-C3-N4-C5 59°; C3-N4-C5-C6 -140°; C5-C6-C7-C8 109°; C6-C7-C8-O9 176°	2.92

**C=C[C@@H](N/C=C\CCO)B(O)O**

conformer	shape	relative energy (kcal/mol)
1	C1-C2-C3-N4 138°; C2-C3-N4-C5 -66°; C3-N4-C5-C6 159°; C5-C6-C7-C8 -84°; C6-C7-C8-O9 69°; hydrogen bond N4-H···O9 2.10 Å	0.00
2	C1-C2-C3-N4 139°; C2-C3-N4-C5 -71°; C3-N4-C5-C6 -171°; C5-C6-C7-C8 85°; C6-C7-C8-O9 -69°; hydrogen bond N4-H···O9 2.12 Å	0.31
3	C1-C2-C3-N4 -19°; C2-C3-N4-C5 -72°; C3-N4-C5-C6 -169°; C5-C6-C7-C8 83°; C6-C7-C8-O9 -71°; hydrogen bond N4-H···O9 2.05 Å	1.47
4	C1-C2-C3-N4 131°; C2-C3-N4-C5 -55°; C3-N4-C5-C6 161°; C5-C6-C7-C8 148°; C6-C7-C8-O9 -180°	6.69
5	C1-C2-C3-N4 130°; C2-C3-N4-C5 -175°; C3-N4-C5-C6 -145°; C5-C6-C7-C8 84°; C6-C7-C8-O9 61°	8.83